# Bonds broken and formed, computed (gas phase, 298.15 K, bond dissociation enthalpies in kJ/mol, machine-learned potential, ±2 kJ/mol)

CC(S)CCC#N + BrBr → CC(S)CBr + N#CCBr
Broken: C-C in CC(S)CCC#N 347.0, Br-Br in BrBr 192.5
Formed: C-Br in CC(S)CBr 295.1, C-Br in N#CCBr 242.7
ΔH = 539.5 - 537.8 = 1.7 kJ/mol